## Calculated conformers (isolated molecules, atoms numbered as in the SMILES, hydrogens last, machine-learned potential, ±0.1 kcal/mol)

### CC#C[C@@H]1C[C@H]1CC#N

{"conformer": "1", "shape": "C5-C6-C7-C8 34°", "relative_energy_kcal_per_mol": 0.00}
{"conformer": "2", "shape": "C5-C6-C7-C8 -83°", "relative_energy_kcal_per_mol": 0.42}
{"conformer": "3", "shape": "C5-C6-C7-C8 154°", "relative_energy_kcal_per_mol": 0.63}

### CC#C[C@@H]1C[C@H]1CC(=O)O

{"conformer": "1", "shape": "C5-C6-C7-C8 -86°; C6-C7-C8-O9 -7°; C7-C8-O10-H20 179°", "relative_energy_kcal_per_mol": 0.00}
{"conformer": "2", "shape": "C5-C6-C7-C8 -76°; C6-C7-C8-O9 109°; C7-C8-O10-H20 178°", "relative_energy_kcal_per_mol": 0.21}
{"conformer": "3", "shape": "C5-C6-C7-C8 148°; C6-C7-C8-O9 -114°; C7-C8-O10-H20 -178°", "relative_energy_kcal_per_mol": 0.24}
{"conformer": "4", "shape": "C5-C6-C7-C8 157°; C6-C7-C8-O9 10°; C7-C8-O10-H20 -179°", "relative_energy_kcal_per_mol": 0.24}
{"conformer": "5", "shape": "C5-C6-C7-C8 36°; C6-C7-C8-O9 1°; C7-C8-O10-H20 -180°", "relative_energy_kcal_per_mol": 1.03}